# Enthalpies of isomers, computed (gas phase, 298.15 K, ±0.2 kcal/mol)

## C8H6F4N4O2

isomer	ΔH relative to the lowest isomer listed (kcal/mol)
C[C@H](/C=N\O)C(=O)c1c(F)nnnc1C(F)(F)F	0.0
C[C@H](/C=N/O)C(=O)c1c(F)nnnc1C(F)(F)F	1.0

## C7H16N2O

isomer	ΔH relative to the lowest isomer listed (kcal/mol)
CN(C)[C@H]1CCN[C@@H]1CO	0.0
CN(C)[C@H]1CCN[C@H]1CO	1.3

## C7H12ClNO

isomer	ΔH relative to the lowest isomer listed (kcal/mol)
ON[C@]12CCC[C@@H](Cl)[C@H]1C2	0.0
ON[C@]12CCC[C@H](Cl)[C@H]1C2	0.7
ON[C@]12CCC[C@@H](Cl)[C@@H]1C2	33.2
ON[C@]12CCC[C@H](Cl)[C@@H]1C2	34.9